Computed bond dissociation enthalpy by substituent (isolated molecules, 298.15 K, machine-learned potential, ±0.6 kcal/mol):

substituent,molecule,product,bond dissociation enthalpy (kcal/mol)
dimethylamino,CSC(NC(=O)c1ccccc1)N(C)C,CSC([N]C(=O)c1ccccc1)N(C)C + [H],101.2
methylsulfonyl,CSC(NC(=O)c1ccccc1)S(C)(=O)=O,CSC([N]C(=O)c1ccccc1)S(C)(=O)=O + [H],106.2
formyl,CSC(C=O)NC(=O)c1ccccc1,CSC(C=O)[N]C(=O)c1ccccc1 + [H],108.7
fluoro,CSC(F)NC(=O)c1ccccc1,CSC(F)[N]C(=O)c1ccccc1 + [H],106.1
mercapto,CSC(S)NC(=O)c1ccccc1,CSC(S)[N]C(=O)c1ccccc1 + [H],104.6
chloro,CSC(Cl)NC(=O)c1ccccc1,CSC(Cl)[N]C(=O)c1ccccc1 + [H],105.7
H,CSCNC(=O)c1ccccc1,CSC[N]C(=O)c1ccccc1 + [H],105.7
hydroxy,CSC(O)NC(=O)c1ccccc1,CSC(O)[N]C(=O)c1ccccc1 + [H],104.4
carboxy,CSC(NC(=O)c1ccccc1)C(=O)O,CSC([N]C(=O)c1ccccc1)C(=O)O + [H],106.9
carbamoyl,CSC(NC(=O)c1ccccc1)C(N)=O,CSC([N]C(=O)c1ccccc1)C(N)=O + [H],107.6
vinyl,C=CC(NC(=O)c1ccccc1)SC,C=CC([N]C(=O)c1ccccc1)SC + [H],104.5
methylthio,CSC(NC(=O)c1ccccc1)SC,CSC([N]C(=O)c1ccccc1)SC + [H],104.6
tert-butyl,CSC(NC(=O)c1ccccc1)C(C)(C)C,CSC([N]C(=O)c1ccccc1)C(C)(C)C + [H],103.2
ethyl,CCC(NC(=O)c1ccccc1)SC,CCC([N]C(=O)c1ccccc1)SC + [H],104.2
phenyl,CSC(NC(=O)c1ccccc1)c1ccccc1,CSC([N]C(=O)c1ccccc1)c1ccccc1 + [H],103.5
trifluoromethyl,CSC(NC(=O)c1ccccc1)C(F)(F)F,CSC([N]C(=O)c1ccccc1)C(F)(F)F + [H],105.0
bromo,CSC(Br)NC(=O)c1ccccc1,CSC(Br)[N]C(=O)c1ccccc1 + [H],105.8
nitro,CSC(NC(=O)c1ccccc1)[N+](=O)[O-],CSC([N]C(=O)c1ccccc1)[N+](=O)[O-] + [H],107.5
methoxy,COC(NC(=O)c1ccccc1)SC,COC([N]C(=O)c1ccccc1)SC + [H],104.1
ethynyl,C#CC(NC(=O)c1ccccc1)SC,C#CC([N]C(=O)c1ccccc1)SC + [H],105.1

substituent,molecule,product,bond dissociation enthalpy (kcal/mol)
chloro,CN(C)CC(=O)NCCl,CN(C)CC([NH])=O + [CH2]Cl,99.2
carboxy,CN(C)CC(=O)NCC(=O)O,CN(C)CC([NH])=O + [CH2]C(=O)O,95.9
methylthio,CSCNC(=O)CN(C)C,[CH2]SC + CN(C)CC([NH])=O,93.3
amino,CN(C)CC(=O)NCN,CN(C)CC([NH])=O + [CH2]N,96.0
methoxy,COCNC(=O)CN(C)C,[CH2]OC + CN(C)CC([NH])=O,100.1
aminomethyl,CN(C)CC(=O)NCCN,CN(C)CC([NH])=O + [CH2]CN,101.1
dimethylamino,CN(C)CNC(=O)CN(C)C,[CH2]N(C)C + CN(C)CC([NH])=O,94.4
hydroxy,CN(C)CC(=O)NCO,CN(C)CC([NH])=O + [CH2]O,101.8
cyclopropyl,CN(C)CC(=O)NCC1CC1,CN(C)CC([NH])=O + [CH2]C1CC1,97.5
acetamido,CC(=O)NCNC(=O)CN(C)C,[CH2]NC(C)=O + CN(C)CC([NH])=O,97.7
ethyl,CCCNC(=O)CN(C)C,[CH2]CC + CN(C)CC([NH])=O,99.9
mercapto,CN(C)CC(=O)NCS,CN(C)CC([NH])=O + [CH2]S,94.7
formyl,CN(C)CC(=O)NCC=O,CN(C)CC([NH])=O + [CH2]C=O,92.9
methoxycarbonyl,COC(=O)CNC(=O)CN(C)C,[CH2]C(=O)OC + CN(C)CC([NH])=O,96.1
4-aminophenyl,CN(C)CC(=O)NCc1ccc(N)cc1,CN(C)CC([NH])=O + [CH2]c1ccc(N)cc1,87.2
methylsulfonyl,CN(C)CC(=O)NCS(C)(=O)=O,CN(C)CC([NH])=O + [CH2]S(C)(=O)=O,104.1
cyano,CN(C)CC(=O)NCC#N,CN(C)CC([NH])=O + [CH2]C#N,89.7
vinyl,C=CCNC(=O)CN(C)C,[CH2]C=C + CN(C)CC([NH])=O,84.7
methyl,CCNC(=O)CN(C)C,[CH2]C + CN(C)CC([NH])=O,99.4
trifluoromethyl,CN(C)CC(=O)NCC(F)(F)F,CN(C)CC([NH])=O + [CH2]C(F)(F)F,101.5

substituent,molecule,product,bond dissociation enthalpy (kcal/mol)
isopropyl,CC(C)C(C#N)COc1ccccc1,CC(C)C(C#N)[CH]Oc1ccccc1 + [H],96.5
cyanomethyl,N#CCC(C#N)COc1ccccc1,N#CCC(C#N)[CH]Oc1ccccc1 + [H],97.2
carboxymethyl,N#CC(COc1ccccc1)CC(=O)O,N#CC([CH]Oc1ccccc1)CC(=O)O + [H],97.2
vinyl,C=CC(C#N)COc1ccccc1,C=CC(C#N)[CH]Oc1ccccc1 + [H],97.1
carboxy,N#CC(COc1ccccc1)C(=O)O,N#CC([CH]Oc1ccccc1)C(=O)O + [H],97.6
4-aminophenyl,N#CC(COc1ccccc1)c1ccc(N)cc1,N#CC([CH]Oc1ccccc1)c1ccc(N)cc1 + [H],97.1
H,N#CCCOc1ccccc1,N#CC[CH]Oc1ccccc1 + [H],97.0